## Reaction enthalpies from bond strengths (computed, isolated molecules, 298.15 K, bond dissociation enthalpies in kcal/mol, ±0.7 kcal/mol)

CSCOc1cccc(Cc2ccccc2)c1 + C (methane) -> COc1cccc(Cc2ccccc2)c1 + CSC (dimethyl sulfide); broken O-C in CSCOc1cccc(Cc2ccccc2)c1 58.7, C-H in C (methane) 104.7; formed O-C in COc1cccc(Cc2ccccc2)c1 64.8, C-H in CSC (dimethyl sulfide) 93.5; ΔH 163.4 - 158.3 = 5.1 kcal/mol